Vibrations (computed, isolated molecules, harmonic)

OCCN1CC[C@H](NC[C@H]2CCO2)C1, C10H20N2O2

Vibrational wavenumbers, cm⁻¹: 18, 41, 47, 66, 86, 96, 130, 162, 198, 225, 247, 337, 356, 384, 411, 463, 504, 530, 591, 624, 661, 736, 794, 814, 845, 877, 888, 900, 908, 913, 968, 980, 987, 992, 1022, 1030, 1068, 1074, 1100, 1108, 1118, 1128, 1161, 1176, 1176, 1183, 1193, 1223, 1232, 1238, 1246, 1251, 1266, 1282, 1302, 1306, 1325, 1336, 1351, 1363, 1371, 1378, 1387, 1399, 1405, 1419, 1452, 1482, 1489, 1490, 1493, 1502, 1507, 1525, 1528, 1535, 2936, 2944, 2947, 2953, 2971, 3007, 3042, 3048, 3052, 3069, 3073, 3088, 3096, 3098, 3099, 3100, 3122, 3162, 3503, 3742
Zero-point energy: 192.2 kcal/mol
Entropy at 298.15 K (vibrations below 60 cm^-1 counted as 60): 506.8 J/(mol K)
Rotational constants (GHz): 2.029, 0.246, 0.242

OCCN1CC[C@H](NC[C@@H]2CCO2)C1, C10H20N2O2

Vibrational wavenumbers, cm⁻¹: 23, 32, 50, 58, 90, 94, 121, 169, 190, 208, 244, 334, 348, 377, 418, 460, 492, 518, 562, 612, 676, 724, 796, 816, 824, 874, 885, 893, 909, 916, 972, 985, 986, 991, 1020, 1026, 1055, 1088, 1098, 1108, 1118, 1134, 1160, 1175, 1177, 1187, 1195, 1208, 1229, 1231, 1252, 1261, 1266, 1285, 1305, 1306, 1321, 1337, 1338, 1362, 1368, 1372, 1384, 1406, 1410, 1416, 1452, 1489, 1491, 1492, 1497, 1501, 1507, 1528, 1528, 1535, 2905, 2939, 2947, 2964, 3007, 3036, 3047, 3048, 3050, 3072, 3073, 3090, 3095, 3098, 3098, 3099, 3124, 3164, 3498, 3748
Zero-point energy: 192.1 kcal/mol
Entropy at 298.15 K (vibrations below 60 cm^-1 counted as 60): 510.2 J/(mol K)
Rotational constants (GHz): 1.623, 0.262, 0.248

CCO[C@H]1N[C@H](CCc2ccc(F)nn2)[C@H]2OCC[C@@H]2N1, C14H21FN4O2

Vibrational wavenumbers, cm⁻¹: 14, 23, 30, 49, 62, 63, 82, 102, 126, 156, 158, 191, 229, 244, 262, 302, 325, 351, 364, 377, 418, 453, 457, 471, 504, 513, 556, 572, 579, 607, 648, 683, 751, 760, 768, 786, 812, 820, 845, 854, 867, 880, 902, 928, 937, 951, 992, 1004, 1009, 1040, 1048, 1056, 1079, 1089, 1110, 1114, 1125, 1132, 1141, 1154, 1179, 1187, 1188, 1195, 1197, 1205, 1226, 1238, 1251, 1275, 1293, 1297, 1301, 1302, 1310, 1327, 1350, 1356, 1366, 1383, 1386, 1396, 1403, 1408, 1420, 1433, 1448, 1473, 1482, 1487, 1493, 1498, 1506, 1508, 1509, 1534, 1537, 1610, 1634, 2950, 2994, 2997, 3020, 3023, 3037, 3048, 3049, 3051, 3061, 3066, 3078, 3096, 3122, 3124, 3128, 3132, 3195, 3225, 3516, 3517
Zero-point energy: 222.9 kcal/mol
Entropy at 298.15 K (vibrations below 60 cm^-1 counted as 60): 606.8 J/(mol K)
Rotational constants (GHz): 0.489, 0.134, 0.115

CCO[C@H]1N[C@H](CCc2ccc(F)nn2)[C@@H]2OCC[C@@H]2N1, C14H21FN4O2

Vibrational wavenumbers, cm⁻¹: 20, 26, 36, 53, 64, 74, 86, 114, 135, 156, 168, 192, 229, 235, 268, 288, 319, 343, 361, 377, 397, 446, 454, 478, 516, 531, 582, 596, 639, 647, 672, 711, 728, 760, 772, 795, 819, 829, 840, 854, 865, 870, 904, 922, 925, 942, 980, 988, 995, 1005, 1026, 1050, 1060, 1067, 1076, 1106, 1113, 1116, 1132, 1138, 1157, 1187, 1189, 1194, 1214, 1226, 1235, 1246, 1259, 1285, 1302, 1303, 1310, 1312, 1324, 1332, 1350, 1355, 1362, 1381, 1391, 1396, 1400, 1405, 1412, 1433, 1449, 1482, 1482, 1486, 1493, 1499, 1501, 1508, 1520, 1527, 1533, 1609, 1637, 2951, 2974, 2990, 3008, 3031, 3035, 3037, 3044, 3050, 3054, 3061, 3089, 3100, 3110, 3120, 3130, 3136, 3195, 3226, 3544, 3559
Zero-point energy: 223.0 kcal/mol
Entropy at 298.15 K (vibrations below 60 cm^-1 counted as 60): 602.5 J/(mol K)
Rotational constants (GHz): 0.508, 0.136, 0.114

CCO[C@H]1N[C@H]2CCO[C@H]2[C@H](CCc2ccc(F)nn2)N1, C14H21FN4O2

Vibrational wavenumbers, cm⁻¹: 15, 17, 38, 48, 66, 77, 90, 123, 129, 141, 209, 215, 234, 271, 310, 332, 340, 354, 386, 396, 424, 433, 448, 463, 482, 512, 538, 554, 591, 636, 646, 667, 746, 748, 774, 798, 808, 823, 857, 862, 877, 894, 911, 920, 949, 959, 971, 997, 1001, 1013, 1030, 1040, 1058, 1060, 1094, 1107, 1116, 1118, 1128, 1134, 1154, 1170, 1191, 1200, 1206, 1228, 1236, 1243, 1248, 1255, 1297, 1304, 1320, 1325, 1330, 1335, 1343, 1357, 1360, 1383, 1390, 1400, 1401, 1407, 1411, 1425, 1432, 1475, 1482, 1487, 1489, 1491, 1498, 1505, 1510, 1522, 1525, 1611, 1633, 2956, 2997, 3002, 3019, 3025, 3030, 3044, 3044, 3063, 3063, 3074, 3082, 3108, 3118, 3119, 3122, 3140, 3212, 3226, 3544, 3550
Zero-point energy: 223.1 kcal/mol
Entropy at 298.15 K (vibrations below 60 cm^-1 counted as 60): 594.0 J/(mol K)
Rotational constants (GHz): 0.406, 0.209, 0.182

CC(=O)c1ccc(C(=O)O)c([N+](=O)[O-])c1, C9H7NO5

Vibrational wavenumbers, cm⁻¹: 30, 44, 70, 94, 138, 143, 177, 182, 204, 268, 298, 356, 374, 415, 426, 489, 528, 573, 604, 611, 636, 677, 703, 726, 772, 797, 808, 879, 913, 926, 974, 1011, 1049, 1077, 1117, 1138, 1167, 1223, 1277, 1307, 1335, 1383, 1396, 1403, 1433, 1478, 1488, 1536, 1595, 1614, 1668, 1756, 1818, 3047, 3118, 3170, 3206, 3219, 3227, 3768
Zero-point energy: 97.0 kcal/mol
Entropy at 298.15 K (vibrations below 60 cm^-1 counted as 60): 484.7 J/(mol K)
Rotational constants (GHz): 1.084, 0.407, 0.310